# Effects of one substituent, computed (gas phase, 298.15 K, ±0.02 eV)

## Bond dissociation enthalpy

substituent	molecule	product	bond dissociation enthalpy (eV)
aminomethyl	NCCSCCc1ccccc1	NCC[S] + [CH2]Cc1ccccc1	3.238
methoxy	COCSCCc1ccccc1	COC[S] + [CH2]Cc1ccccc1	3.271
carboxy	O=C(O)CSCCc1ccccc1	O=C(O)C[S] + [CH2]Cc1ccccc1	3.341
fluoro	FCSCCc1ccccc1	FC[S] + [CH2]Cc1ccccc1	3.261
4-cyanophenyl	N#Cc1ccc(CSCCc2ccccc2)cc1	N#Cc1ccc(C[S])cc1 + [CH2]Cc1ccccc1	3.376
vinyl	C=CCSCCc1ccccc1	C=CC[S] + [CH2]Cc1ccccc1	3.329
hydroxy	OCSCCc1ccccc1	OC[S] + [CH2]Cc1ccccc1	3.278
cyclopropyl	c1ccc(CCSCC2CC2)cc1	[CH2]Cc1ccccc1 + [S]CC1CC1	3.260
acetoxy	CC(=O)OCSCCc1ccccc1	CC(=O)OC[S] + [CH2]Cc1ccccc1	3.216
chloro	ClCSCCc1ccccc1	[S]CCl + [CH2]Cc1ccccc1	3.337
trifluoromethyl	FC(F)(F)CSCCc1ccccc1	FC(F)(F)C[S] + [CH2]Cc1ccccc1	3.309
mercapto	SCSCCc1ccccc1	[S]CS + [CH2]Cc1ccccc1	3.310

substituent	molecule	product	bond dissociation enthalpy (eV)
methyl	Cc1cccc(NC(=O)CCc2ccccc2)c1	Cc1c[c]ccc1 + [NH]C(=O)CCc1ccccc1	4.825
bromo	O=C(CCc1ccccc1)Nc1cccc(Br)c1	[NH]C(=O)CCc1ccccc1 + Brc1c[c]ccc1	4.850
chloro	O=C(CCc1ccccc1)Nc1cccc(Cl)c1	[NH]C(=O)CCc1ccccc1 + Clc1c[c]ccc1	4.845
H	O=C(CCc1ccccc1)Nc1ccccc1	[NH]C(=O)CCc1ccccc1 + [c]1ccccc1	4.822
hydroxy	O=C(CCc1ccccc1)Nc1cccc(O)c1	[NH]C(=O)CCc1ccccc1 + Oc1c[c]ccc1	4.861
mercapto	O=C(CCc1ccccc1)Nc1cccc(S)c1	[NH]C(=O)CCc1ccccc1 + Sc1c[c]ccc1	4.845
fluoro	O=C(CCc1ccccc1)Nc1cccc(F)c1	[NH]C(=O)CCc1ccccc1 + Fc1c[c]ccc1	4.839
amino	Nc1cccc(NC(=O)CCc2ccccc2)c1	Nc1c[c]ccc1 + [NH]C(=O)CCc1ccccc1	4.844

## Oxime formation with NO

substituent	molecule	product	reaction enthalpy (eV)
H	CC(=O)CC(O)[SiH3]	CC(CC(O)[SiH3])=NO + O	-0.398
cyanomethyl	N#CCCC(=O)CC(O)[SiH3]	N#CCCC(CC(O)[SiH3])=NO + O	-0.412
acetoxy	CC(=O)OCC(=O)CC(O)[SiH3]	CC(=O)OCC(CC(O)[SiH3])=NO + O	-0.350
4-methoxyphenyl	COc1ccc(CC(=O)CC(O)[SiH3])cc1	COc1ccc(CC(CC(O)[SiH3])=NO)cc1 + O	-0.444
difluoromethyl	O=C(CC(F)F)CC(O)[SiH3]	ON=C(CC(F)F)CC(O)[SiH3] + O	-0.496
methylthio	CSCC(=O)CC(O)[SiH3]	CSCC(CC(O)[SiH3])=NO + O	-0.407